# Bond dissociation enthalpy by substituent (calculated, gas phase, 298.15 K, ±2 kJ/mol)

substituent,molecule,product,bond dissociation enthalpy (kJ/mol)
amino,CN(C)COC(=O)CN,CN(C)COC(=O)[CH]N + [H],339.0
dimethylamino,CN(C)COC(=O)CN(C)C,CN(C)[CH]C(=O)OCN(C)C + [H],342.4
acetamido,CC(=O)NCC(=O)OCN(C)C,CC(=O)N[CH]C(=O)OCN(C)C + [H],353.2
hydroxy,CN(C)COC(=O)CO,CN(C)COC(=O)[CH]O + [H],355.2
phenyl,CN(C)COC(=O)Cc1ccccc1,CN(C)COC(=O)[CH]c1ccccc1 + [H],359.5
cyclopropyl,CN(C)COC(=O)CC1CC1,CN(C)COC(=O)[CH]C1CC1 + [H],377.6
carbamoyl,CN(C)COC(=O)CC(N)=O,CN(C)COC(=O)[CH]C(N)=O + [H],388.9
methyl,CCC(=O)OCN(C)C,C[CH]C(=O)OCN(C)C + [H],391.7
acetoxy,CC(=O)OCC(=O)OCN(C)C,CC(=O)O[CH]C(=O)OCN(C)C + [H],394.0
carboxy,CN(C)COC(=O)CC(=O)O,CN(C)COC(=O)[CH]C(=O)O + [H],401.3
benzyl,CN(C)COC(=O)CCc1ccccc1,CN(C)COC(=O)[CH]Cc1ccccc1 + [H],412.3
methylsulfonyl,CN(C)COC(=O)CS(C)(=O)=O,CN(C)COC(=O)[CH]S(C)(=O)=O + [H],424.2